## Calculated enthalpies of isomers (gas phase, 298.15 K, machine-learned potential, ±1.3 kJ/mol)

### C12H21N3O4S

isomer: enthalpy above the lowest of these (kJ/mol)
CN[C@@H]1SCN(C(=O)O)C[C@@H]1C(=O)N[C@H]1CCCOC1: 0.0
CN[C@@H]1SCN(C(=O)O)C[C@@H]1C(=O)N[C@@H]1CCCOC1: 11.1
CN[C@@H]1SCN(C(=O)O)C[C@H]1C(=O)N[C@H]1CCCOC1: 5.9
CN[C@@H]1SCN(C(=O)O)C[C@H]1C(=O)N[C@@H]1CCCOC1: 1.1

### C8H11BrF2N6O

ON[C@@]1(Br)NCNc2nncnc2C[C@H]1C(F)F: 0.0
ON[C@@]1(Br)NCNc2nncnc2C[C@@H]1C(F)F: 12.9

### C8H8O3

C#C[C@@H](C=C)O/C=C/C(=O)O: 73.7
C#C/C=C\O[C@@H](C=C)C(=O)O: 79.8
C#C[C@@H](C=O)/C=C/C(=O)OC: 50.7
C#C[C@@H](C=O)/C=C/OC(C)=O: 43.5
C#CC[C@@H](C=O)/C=C\C(=O)O: 0.0